# Tautomers (computed, isolated molecules, 298.15 K, machine-learned potential, ±0.4 kcal/mol)

| tautomer A | tautomer B | ΔH (A to B) (kcal/mol) | ΔG (A to B) (kcal/mol) |
| --- | --- | --- | --- |
| C=CC(O)C(=O)OCS | C=CC(O)=C(O)OCS | 21.4 | 21.2 |
| C=CC(O)C(=O)OCS | C=CC(=O)C(O)OCS | 11.6 | 11.3 |
| O=C1NCC1C(F)(F)F | OC1=NCC1C(F)(F)F | 15.2 | 15.6 |
| O=C1NCC1C(F)(F)F | OC1=C(C(F)(F)F)CN1 | 28.2 | 28.3 |
| OCc1cc[nH]c1O | O=C1NC=CC1CO | -7.0 | -6.9 |
| OCc1cc[nH]c1O | OCC1C=CN=C1O | 6.6 | 6.8 |
| C=Cc1ccc(N)cn1 | CC=C1C=CC(=N)C=N1 | 15.7 | 15.6 |
| O=CCC=CB(O)O | OC=CC=CB(O)O | 2.1 | 2.7 |
| O=C(O)C1CNCN1 | OC(O)=C1CNCN1 | 24.1 | 23.6 |
| O=CCSCC(F)(F)F | OC=CSCC(F)(F)F | 8.1 | 8.0 |
| N#CCOC(=O)NCF | N#CCOC(O)=NCF | 18.5 | 18.8 |
| O=[N+]([O-])c1nnc[nH]1 | O=[N+]([O-])c1nc[nH]n1 | -4.9 | -5.0 |
| O=[N+]([O-])c1nnc[nH]1 | O=[N+]([O-])C1N=CN=N1 | 23.7 | 23.2 |
| O=[N+]([O-])c1nnc[nH]1 | O=[N+]([O-])c1ncn[nH]1 | -5.5 | -5.4 |
| O=[N+]([O-])c1nnc[nH]1 | [O-][N+](O)=C1N=CN=N1 | 19.5 | 19.8 |
| NC(=O)CC=O | N=C(O)C=CO | 13.8 | 14.8 |
| NC(=O)CC=O | NC(=O)C=CO | -2.5 | -2.3 |
| NC(=O)CC=O | N=C(O)CC=O | 12.9 | 13.1 |
| NC(=O)CC=O | NC(O)=CC=O | 2.5 | 3.6 |
| NC(=O)c1c[nH]cn1 | N=C(O)c1cnc[nH]1 | 14.6 | 14.9 |
| NC(=O)c1c[nH]cn1 | N=C(O)C1C=NC=N1 | 34.5 | 34.7 |
| NC(=O)c1c[nH]cn1 | NC(O)=C1C=NC=N1 | 21.0 | 21.2 |
| NC(=O)c1c[nH]cn1 | NC(=O)C1C=NC=N1 | 20.8 | 20.8 |
| CSCC(C)C(C)=O | CSCC(C)=C(C)O | 8.5 | 8.8 |
| CSCC(C)C(C)=O | C=C(O)C(C)CSC | 11.6 | 12.0 |